## Geometry and vibrations of N#CCC[C@@H](CN)C(=O)O, C6H10N2O2, computed (isolated molecules, Å, at the energy minimum)

20
N#CCC[C@@H](CN)C(=O)O C6H10N2O2
N -3.361 -0.895 0.812
C -2.779 -0.602 -0.144
C -1.977 -0.252 -1.316
C -0.508 -0.631 -1.105
C 0.145 0.112 0.055
C 1.418 -0.595 0.530
N 1.882 -0.003 1.791
C 0.406 1.573 -0.315
O -0.054 2.086 -1.303
O 1.170 2.260 0.533
H -2.061 0.817 -1.500
H -2.384 -0.776 -2.179
H 0.032 -0.417 -2.026
H -0.446 -1.705 -0.919
H -0.549 0.123 0.904
H 1.212 -1.664 0.619
H 2.209 -0.473 -0.211
H 1.297 -0.306 2.559
H 2.828 -0.288 2.003
H 1.521 1.636 1.212

Frequencies (harmonic, cm-1): 46, 70, 80, 153, 189, 240, 286, 307, 330, 375, 383, 425, 536, 568, 606, 730, 787, 833, 881, 906, 963, 996, 1008, 1023, 1086, 1094, 1137, 1175, 1203, 1248, 1274, 1319, 1340, 1354, 1396, 1405, 1425, 1484, 1489, 1496, 1521, 1658, 1816, 2293, 3008, 3031, 3052, 3079, 3088, 3111, 3134, 3307, 3511, 3599
Zero-point energy: 104.1 kcal/mol
Entropy at 298.15 K (vibrations below 60 cm^-1 counted as 60): 420.1 J/(mol K)
Rotational constants (GHz): 1.798, 0.890, 0.735